Bond dissociation enthalpies, calculated (isolated molecules, 298.15 K, ±0.6 kcal/mol):

**CP(C)Cc1cccc(CC#N)c1**

bond,radicals formed,bond dissociation enthalpy (kcal/mol)
C-P,[CH3] + C[P]Cc1cccc(CC#N)c1,74.7
C-P,C[P]C + [CH2]c1cccc(CC#N)c1,63.3
C-C,[CH2]P(C)C + N#CCc1c[c]ccc1,99.7
C-C,CP(C)Cc1c[c]ccc1 + [CH2]C#N,95.6
C-C,[CH2]c1cccc(CP(C)C)c1 + [C]#N,108.1
C-H,[CH2]P(C)Cc1cccc(CC#N)c1 + [H],97.4
C-H,CP(C)[CH]c1cccc(CC#N)c1 + [H],87.7
C-H,CP(C)Cc1[c]ccc(CC#N)c1 + [H],112.9
C-H,CP(C)Cc1c[c]cc(CC#N)c1 + [H],112.7
C-H,CP(C)Cc1cc[c]c(CC#N)c1 + [H],113.1
C-H,CP(C)Cc1cccc([CH]C#N)c1 + [H],82.3
C-H,CP(C)Cc1[c]c(CC#N)ccc1 + [H],112.7

**CN(C)c1ncc(C(C)(C)C)cn1**

bond,radicals formed,bond dissociation enthalpy (kcal/mol)
C-N,[CH3] + C[N]c1ncc(C(C)(C)C)cn1,81.7
C-N,C[N]C + CC(C)(C)c1cn[c]nc1,102.3
C-C,CN(C)c1nc[c]cn1 + C[C](C)C,101.2
C-C,C[C](C)c1cnc(N(C)C)nc1 + [CH3],76.2
C-H,[CH2]N(C)c1ncc(C(C)(C)C)cn1 + [H],91.0
C-H,CN(C)c1n[c]c(C(C)(C)C)cn1 + [H],104.5
C-H,[CH2]C(C)(C)c1cnc(N(C)C)nc1 + [H],102.1

**Nc1ccc(CCCCl)cc1**

bond,radicals formed,bond dissociation enthalpy (kcal/mol)
C-N,[NH2] + ClCCCc1cc[c]cc1,104.0
C-C,Nc1cc[c]cc1 + [CH2]CCCl,104.7
C-C,[CH2]c1ccc(N)cc1 + [CH2]CCl,77.3
C-C,[CH2]Cc1ccc(N)cc1 + [CH2]Cl,90.2
C-Cl,[CH2]CCc1ccc(N)cc1 + [Cl],86.2
N-H,[NH]c1ccc(CCCCl)cc1 + [H],90.2
C-H,Nc1[c]cc(CCCCl)cc1 + [H],113.0
C-H,Nc1c[c]c(CCCCl)cc1 + [H],112.2
C-H,Nc1ccc([CH]CCCl)cc1 + [H],88.7
C-H,Nc1ccc(C[CH]CCl)cc1 + [H],98.4
C-H,Nc1ccc(CC[CH]Cl)cc1 + [H],98.0

**COc1ccc2nc(Br)[nH]c2c1**

bond,radicals formed,bond dissociation enthalpy (kcal/mol)
C-O,[CH3] + [O]c1ccc2nc(Br)[nH]c2c1,62.1
C-O,C[O] + Brc1nc2cc[c]cc2[nH]1,101.5
C-Br,COc1ccc2n[c][nH]c2c1 + [Br],83.6
C-H,[CH2]Oc1ccc2nc(Br)[nH]c2c1 + [H],97.5
C-H,COc1[c]cc2nc(Br)[nH]c2c1 + [H],113.2
C-H,COc1c[c]c2nc(Br)[nH]c2c1 + [H],114.8
N-H,COc1ccc2c(c1)[N]C(Br)=N2 + [H],92.1
C-H,COc1[c]c2[nH]c(Br)nc2cc1 + [H],114.0